Conformers of COC(=O)CC(=O)/C=C\CBr, computed (gas phase, atoms numbered as in the SMILES, hydrogens last, from a machine-learned potential, ±0.1 kcal/mol):

conformer: shape | ΔE (kcal/mol)
- 1: C1-O2-C3-O4 2°; O2-C3-C5-C6 79°; C3-C5-C6-O7 -133°; C5-C6-C8-C9 -159°; C8-C9-C10-Br11 124° | 0.00
- 2: C1-O2-C3-O4 2°; O2-C3-C5-C6 71°; C3-C5-C6-O7 -133°; C5-C6-C8-C9 -155°; C8-C9-C10-Br11 122° | 0.01
- 3: C1-O2-C3-O4 -1°; O2-C3-C5-C6 -117°; C3-C5-C6-O7 112°; C5-C6-C8-C9 -158°; C8-C9-C10-Br11 123° | 0.07
- 4: C1-O2-C3-O4 0°; O2-C3-C5-C6 170°; C3-C5-C6-O7 -111°; C5-C6-C8-C9 158°; C8-C9-C10-Br11 -123° | 0.16
- 5: C1-O2-C3-O4 0°; O2-C3-C5-C6 173°; C3-C5-C6-O7 -119°; C5-C6-C8-C9 -168°; C8-C9-C10-Br11 142° | 0.77